## Computed reaction thermochemistry (gas phase, 298.15 K, ±2 kJ/mol)

{"reaction": "CC + O=COC=[O+][O-] -> CC(=O)OC=[O+][O-] + C", "type": "reverse of the exchange of groups with methane", "heat_of_reaction_kj_per_mol": -52.1, "delta_g_kj_per_mol": -50.5, "log10_k": 8.8}
{"reaction": "O=C(CCl)OC=[O+][O-] + Cl -> CC(=O)OC=[O+][O-] + ClCl", "type": "reverse of the chlorination of a saturated carbon", "heat_of_reaction_kj_per_mol": 76.3, "delta_g_kj_per_mol": 75.0, "log10_k": -13.1}